# Calculated electron affinities of radicals (gas phase, 298.15 K, ±2 kJ/mol)

radical: anion | electron affinity (kJ/mol)
[CH2]C(=O)NCC(F)(F)F: [CH2-]C(=O)NCC(F)(F)F | 186
CC(=O)[N]CC(F)(F)F: CC(=O)[N-]CC(F)(F)F | 310